**Calculated tautomers (gas phase, 298.15 K, machine-learned potential, ±0.7 kcal/mol)**

tautomer A: tautomer B, ΔH (A to B) (kcal/mol), ΔG (A to B) (kcal/mol), B at equilibrium (%)
OC(=Cc1cnccn1)C1OCCCS1: O=C(Cc1cnccn1)C1OCCCS1, 2.2, 1.7, 5
O=C(C=C1C=NC=CN1)C1OCCCS1: O=C(Cc1cnccn1)C1OCCCS1, -2.3, -2.8, >99
OC(C=C1C=NC=CN1)=C1OCCCS1: O=C(Cc1cnccn1)C1OCCCS1, -17.5, -17.5, >99
OC(Cc1cnccn1)=C1OCCCS1: O=C(Cc1cnccn1)C1OCCCS1, -5.2, -5.2, >99
OC=C1CCC(Br)C1: O=CC1CCC(Br)C1, -7.3, -7.4, >99